# Reaction enthalpies from bond strengths (computed, gas phase, 298.15 K, bond dissociation enthalpies in kJ/mol, ±1.9 kJ/mol)

FCCC(Cl)Cl + Cl -> ClC(Cl)Cl + CCF: ΔH 60.2 kJ/mol
  broken: C-C in FCCC(Cl)Cl 369.8, Cl-H in Cl 431.1
  formed: C-Cl in ClC(Cl)Cl 310.1, C-H in CCF 430.6

NC(=O)CCC(F)Cl + C -> CNC(=O)CCC(F)Cl + [H][H]: ΔH 75.3 kJ/mol
  broken: N-H in NC(=O)CCC(F)Cl 472.0, C-H in C 438.0
  formed: N-C in CNC(=O)CCC(F)Cl 399.3, H-H in [H][H] 435.4

OCC(Cl)CCCl + F -> FCC(Cl)CCCl + O: ΔH 9.3 kJ/mol
  broken: C-O in OCC(Cl)CCCl 397.9, F-H in F 570.3
  formed: C-F in FCC(Cl)CCCl 462.5, O-H in O 496.4

OCC(Cl)CCS + O -> OCC(Cl)C(O)CS + [H][H]: ΔH 77.1 kJ/mol
  broken: C-H in OCC(Cl)CCS 408.8, O-H in O 496.4
  formed: C-O in OCC(Cl)C(O)CS 392.7, H-H in [H][H] 435.4